**Calculated conformers (gas phase, atoms numbered as in the SMILES, hydrogens last, ±0.004 eV)**

O[C@@H]([C@@H]1NCCO1)[C@]12CCCN[C@@H]1CCS2:

conformer  shape                                                                                                                                               energy above the lowest (eV)
1          H17-O1-C2-C3 48°; O1-C2-C3-N4 69°; O1-C2-C8-C9 -167°; C2 on C8 axial; S16 on C8 equatorial; C14 on C13 equatorial; hydrogen bond O1-H···O7 2.11 Å   0.000
2          H17-O1-C2-C3 29°; O1-C2-C3-N4 -41°; O1-C2-C8-C9 -179°; C2 on C8 axial; S16 on C8 equatorial; C14 on C13 equatorial; hydrogen bond O1-H···N4 1.99 Å  0.054
3          H17-O1-C2-C3 31°; O1-C2-C3-N4 -42°; O1-C2-C8-C9 176°; C2 on C8 axial; S16 on C8 equatorial; C14 on C13 equatorial; hydrogen bond O1-H···N4 2.01 Å   0.066
4          H17-O1-C2-C3 177°; O1-C2-C3-N4 39°; O1-C2-C8-C9 -67°; C2 on C8 axial; S16 on C8 equatorial; C14 on C13 equatorial; hydrogen bond N4-H···O1 2.08 Å   0.142
5          H17-O1-C2-C3 -34°; O1-C2-C3-N4 42°; O1-C2-C8-C9 -173°; C2 on C8 axial; S16 on C8 equatorial; C14 on C13 equatorial; hydrogen bond O1-H···N4 2.03 Å  0.158

O[C@@H]([C@H]1NCCO1)[C@@]12CCCN[C@H]1CCS2:

conformer  shape                                                                                                                                                                                 energy above the lowest (eV)
1          H17-O1-C2-C3 -157°; O1-C2-C3-N4 -59°; O1-C2-C8-C9 -71°; C2 on C8 axial; S16 on C8 equatorial; C14 on C13 equatorial; hydrogen bond O1-H···N12 1.83 Å; hydrogen bond N4-H···O1 2.22 Å  0.000
2          H17-O1-C2-C3 -150°; O1-C2-C3-N4 171°; O1-C2-C8-C9 -76°; C2 on C8 axial; S16 on C8 equatorial; C14 on C13 equatorial; hydrogen bond O1-H···N12 1.82 Å                                  0.141
3          H17-O1-C2-C3 44°; O1-C2-C3-N4 -56°; O1-C2-C8-C9 -71°; C2 on C8 axial; S16 on C8 equatorial; C14 on C13 equatorial; hydrogen bond O1-H···N4 2.18 Å; hydrogen bond N12-H···O1 2.12 Å    0.190
4          H17-O1-C2-C3 -150°; O1-C2-C3-N4 172°; O1-C2-C8-C9 -75°; C2 on C8 axial; S16 on C8 equatorial; C14 on C13 equatorial; hydrogen bond O1-H···N12 1.82 Å                                  0.217

c1cc([C@H]2C[C@H]2c2ccncc2)ccn1:

conformer  shape                               energy above the lowest (eV)
1          C2-C3-C4-C5 -140°; C5-C6-C7-C8 19°  0.000
2          C2-C3-C4-C5 164°; C5-C6-C7-C8 145°  0.001